# Electron affinities of radicals (calculated, gas phase, 298.15 K, from a machine-learned potential, ±0.6 kcal/mol)

radical,anion,electron affinity (kcal/mol)
[CH2]C(=O)CN1C(=O)CC(=O)NC1=O,[CH2-]C(=O)CN1C(=O)CC(=O)NC1=O,56.8
CC(=O)[CH]N1C(=O)CC(=O)NC1=O,CC(=O)[CH-]N1C(=O)CC(=O)NC1=O,57.8
CC(=O)CN1C(=O)[CH]C(=O)NC1=O,CC(=O)Cn1c(=O)[cH-]c(=O)[nH]c1=O,84.0
CC(=O)CN1C(=O)CC(=O)[N]C1=O,CC(=O)CN1C(=O)CC(=O)[N-]C1=O,102.5